**Conformers, calculated (isolated molecules, atoms numbered as in the SMILES, hydrogens last, from a machine-learned potential, ±0.4 kJ/mol)**

C=C(C)NC(=S)NCF:

| conformer | shape | energy above the lowest (kJ/mol) |
| --- | --- | --- |
| 1 | C1-C2-N4-C5 -34°; C2-N4-C5-S6 175°; N4-C5-N7-C8 -170°; C5-N7-C8-F9 83° | 0.00 |
| 2 | C1-C2-N4-C5 -33°; C2-N4-C5-S6 171°; N4-C5-N7-C8 172°; C5-N7-C8-F9 -94° | 0.57 |
| 3 | C1-C2-N4-C5 -13°; C2-N4-C5-S6 -8°; N4-C5-N7-C8 -20°; C5-N7-C8-F9 78° | 8.27 |
| 4 | C1-C2-N4-C5 1°; C2-N4-C5-S6 2°; N4-C5-N7-C8 170°; C5-N7-C8-F9 -83° | 15.20 |

C1CC[C@H]2CCNCC[C@@H]2CNC1:

| conformer | shape | energy above the lowest (kJ/mol) |
| --- | --- | --- |
| 1 | differs in other angles | 0.00 |
| 2 | differs in other angles | 2.89 |
| 3 | differs in other angles | 7.96 |
| 4 | differs in other angles | 7.98 |
| 5 | differs in other angles | 8.90 |

N#Cc1c[nH]c(C(=O)O)n1:

| conformer | shape | energy above the lowest (kJ/mol) |
| --- | --- | --- |
| 1 | N5-C6-C7-O8 0°; C6-C7-O9-H13 0°; hydrogen bond O9-H···N10 2.21 Å | 0.00 |
| 2 | N5-C6-C7-O8 0°; C6-C7-O9-H13 -180° | 6.60 |
| 3 | N5-C6-C7-O8 -180°; C6-C7-O9-H13 -180° | 15.75 |

OC/C=C/C=C/C=C/C(F)(F)F:

| conformer | shape | energy above the lowest (kJ/mol) |
| --- | --- | --- |
| 1 | H13-O1-C2-C3 56°; O1-C2-C3-C4 -120°; C3-C4-C5-C6 180°; C5-C6-C7-C8 180°; C7-C8-C9-F10 -121° | 0.00 |
| 2 | H13-O1-C2-C3 -66°; O1-C2-C3-C4 -6°; C3-C4-C5-C6 179°; C5-C6-C7-C8 180°; C7-C8-C9-F10 -121° | 0.77 |
| 3 | H13-O1-C2-C3 170°; O1-C2-C3-C4 127°; C3-C4-C5-C6 -180°; C5-C6-C7-C8 180°; C7-C8-C9-F10 0° | 4.29 |
| 4 | H13-O1-C2-C3 66°; O1-C2-C3-C4 115°; C3-C4-C5-C6 179°; C5-C6-C7-C8 180°; C7-C8-C9-F10 -121° | 5.68 |
| 5 | H13-O1-C2-C3 58°; O1-C2-C3-C4 -119°; C3-C4-C5-C6 -28°; C5-C6-C7-C8 179°; C7-C8-C9-F10 -2° | 13.00 |

OC/C=C/C=C/C=C\C(F)(F)F:

| conformer | shape | energy above the lowest (kJ/mol) |
| --- | --- | --- |
| 1 | H13-O1-C2-C3 57°; O1-C2-C3-C4 -121°; C3-C4-C5-C6 -180°; C5-C6-C7-C8 -180°; C7-C8-C9-F10 1° | 0.00 |
| 2 | H13-O1-C2-C3 -65°; O1-C2-C3-C4 -6°; C3-C4-C5-C6 179°; C5-C6-C7-C8 -180°; C7-C8-C9-F10 -119° | 1.16 |
| 3 | H13-O1-C2-C3 -171°; O1-C2-C3-C4 -127°; C3-C4-C5-C6 179°; C5-C6-C7-C8 180°; C7-C8-C9-F10 119° | 4.39 |
| 4 | H13-O1-C2-C3 -66°; O1-C2-C3-C4 -116°; C3-C4-C5-C6 -180°; C5-C6-C7-C8 -180°; C7-C8-C9-F10 -122° | 6.00 |
| 5 | H13-O1-C2-C3 56°; O1-C2-C3-C4 -122°; C3-C4-C5-C6 26°; C5-C6-C7-C8 179°; C7-C8-C9-F10 -122° | 12.75 |

OC/C=C/C=C\C=C/C(F)(F)F:

| conformer | shape | energy above the lowest (kJ/mol) |
| --- | --- | --- |
| 1 | H13-O1-C2-C3 -57°; O1-C2-C3-C4 121°; C3-C4-C5-C6 180°; C5-C6-C7-C8 -180°; C7-C8-C9-F10 -119° | 0.00 |
| 2 | H13-O1-C2-C3 -67°; O1-C2-C3-C4 -7°; C3-C4-C5-C6 178°; C5-C6-C7-C8 178°; C7-C8-C9-F10 -127° | 0.11 |
| 3 | H13-O1-C2-C3 -172°; O1-C2-C3-C4 -127°; C3-C4-C5-C6 180°; C5-C6-C7-C8 -180°; C7-C8-C9-F10 3° | 4.29 |
| 4 | H13-O1-C2-C3 -66°; O1-C2-C3-C4 -115°; C3-C4-C5-C6 -180°; C5-C6-C7-C8 -180°; C7-C8-C9-F10 126° | 5.58 |